## Heats of reaction, calculated (isolated molecules, 298.15 K, from a machine-learned potential, ±0.7 kcal/mol)

reaction: type; ΔH (kcal/mol)
CC#CC(CO)CC(N)=O + water, O ⇌ CC#CC(CO)CC(=O)O + ammonia, N: hydrolysis of the C(=O)-N bond; 2.5
O=CC1CC(CO)CO1 + chlorine, ClCl ⇌ O=CC1CC(C(O)Cl)CO1 + hydrogen chloride, Cl: chlorination of a saturated carbon; -33.2
C=Cc1nc(C(F)(F)F)c[nH]1 + hydrogen bromide, Br ⇌ FC(F)(F)c1c[nH]c(CCBr)n1: addition of hydrogen bromide to the C=C bond; -16.0
COC1CCCC(OC)N1 + chlorine, ClCl ⇌ COC1CCC(Cl)C(OC)N1 + hydrogen chloride, Cl: chlorination of a saturated carbon; -31.2
C#CCC1CC1C=Cc1ccc([N+](=O)[O-])cc1 + hydrogen, [H][H] ⇌ C#CCC(C)CC=Cc1ccc([N+](=O)[O-])cc1: opening of the three-membered ring with hydrogen; -36.1
CC#CCC(O)(O)C(C)C + hydrogen, [H][H] ⇌ CC=CCC(O)(O)C(C)C: hydrogenation of the C#C bond to C=C; -39.0
CCC1CCC([N+](=O)[O-])CC1 + 3 hydrogen, [H][H] ⇌ CCC1CCC(N)CC1 + 2 water, O: reduction of the nitro group with hydrogen; -102.2
CS(=O)(=O)c1cocc1CO + chlorine, ClCl ⇌ CS(=O)(=O)c1c(CO)coc1Cl + hydrogen chloride, Cl: chlorination of the aromatic ring; -24.7